Calculated conformers (isolated molecules, atoms numbered as in the SMILES, hydrogens last, ±0.1 kcal/mol)

CC(=O)N(C)[C@@]1(P(C)C)CNCCCC[C@@H]1Cl

conformer  shape                                                                                  energy above the lowest (kcal/mol)
1          C1-C2-N4-C5 -25°; C2-N4-C6-P7 73°; N4-C6-P7-C8 -106°                                   0.00
2          C1-C2-N4-C5 -17°; C2-N4-C6-P7 -161°; N4-C6-P7-C8 53°; hydrogen bond N11-H···O3 1.95 Å  1.35
3          C1-C2-N4-C5 -5°; C2-N4-C6-P7 68°; N4-C6-P7-C8 29°                                      1.54
4          C1-C2-N4-C5 -11°; C2-N4-C6-P7 84°; N4-C6-P7-C8 55°                                     2.81
5          C1-C2-N4-C5 27°; C2-N4-C6-P7 162°; N4-C6-P7-C8 -50°; hydrogen bond N11-H···O3 2.23 Å   3.05

CC(=O)N(C)[C@@H]1[C@@H](CO)CCN[C@H]1Oc1nnsn1

conformer  shape                                                                                                                                                            energy above the lowest (kcal/mol)
1          C1-C2-N4-C5 4°; C2-N4-C6-C7 64°; C6-C7-C8-O9 54°; C7-C8-O9-H30 71°; N12-C13-O14-C15 -78°; N4 on C6 equatorial; C8 on C7 equatorial; O14 on C13 equatorial        0.00
2          C1-C2-N4-C5 175°; C2-N4-C6-C7 -131°; C6-C7-C8-O9 60°; C7-C8-O9-H30 -178°; N12-C13-O14-C15 -74°; N4 on C6 equatorial; C8 on C7 equatorial; O14 on C13 equatorial  0.49
3          C1-C2-N4-C5 7°; C2-N4-C6-C7 64°; C6-C7-C8-O9 -180°; C7-C8-O9-H30 173°; N12-C13-O14-C15 -76°; N4 on C6 equatorial; C8 on C7 equatorial; O14 on C13 equatorial     1.12
4          C1-C2-N4-C5 17°; C2-N4-C6-C7 -101°; C6-C7-C8-O9 -76°; C7-C8-O9-H30 169°; N12-C13-O14-C15 -143°; N4 on C6 equatorial; C8 on C7 equatorial; O14 on C13 equatorial  3.17
5          C1-C2-N4-C5 -1°; C2-N4-C6-C7 -108°; C6-C7-C8-O9 -177°; C7-C8-O9-H30 75°; N12-C13-O14-C15 -73°; N4 on C6 equatorial; C8 on C7 equatorial; O14 on C13 equatorial   3.25

CC(=O)N(C)[C@@H]1[C@H](CO)CCN[C@@H]1Oc1nnsn1

conformer  shape                                                                                                                                                                                        energy above the lowest (kcal/mol)
1          C1-C2-N4-C5 6°; C2-N4-C6-C7 -77°; C6-C7-C8-O9 66°; C7-C8-O9-H30 57°; N12-C13-O14-C15 73°; N4 on C6 equatorial; C8 on C7 axial; O14 on C13 axial                                              0.00
2          C1-C2-N4-C5 8°; C2-N4-C6-C7 -97°; C6-C7-C8-O9 -77°; C7-C8-O9-H30 176°; N12-C13-O14-C15 174°; N4 on C6 axial; C8 on C7 equatorial; O14 on C13 equatorial                                      0.37
3          C1-C2-N4-C5 180°; C2-N4-C6-C7 -96°; C6-C7-C8-O9 171°; C7-C8-O9-H30 -179°; N12-C13-O14-C15 72°; N4 on C6 equatorial; C8 on C7 axial; O14 on C13 axial                                         0.58
4          C1-C2-N4-C5 -3°; C2-N4-C6-C7 -116°; C6-C7-C8-O9 170°; C7-C8-O9-H30 -179°; N12-C13-O14-C15 178°; N4 on C6 axial; C8 on C7 equatorial; O14 on C13 equatorial                                   0.77
5          C1-C2-N4-C5 173°; C2-N4-C6-C7 -117°; C6-C7-C8-O9 60°; C7-C8-O9-H30 -173°; N12-C13-O14-C15 75°; N4 on C6 axial; C8 on C7 equatorial; O14 on C13 equatorial; hydrogen bond N12-H···N16 2.30 Å  1.11

CC(=O)N(C)[C@@H]1[C@H](CO)CCN[C@H]1Oc1nnsn1

conformer  shape                                                                                                                                                                                                                    energy above the lowest (kcal/mol)
1          C1-C2-N4-C5 -2°; C2-N4-C6-C7 87°; C6-C7-C8-O9 -66°; C7-C8-O9-H30 85°; N12-C13-O14-C15 63°; N4 on C6 equatorial; C8 on C7 axial; O14 on C13 equatorial; hydrogen bond O9-H···O3 1.86 Å; hydrogen bond N12-H···N16 2.27 Å  0.00
2          C1-C2-N4-C5 3°; C2-N4-C6-C7 89°; C6-C7-C8-O9 176°; C7-C8-O9-H30 -176°; N12-C13-O14-C15 -79°; N4 on C6 equatorial; C8 on C7 axial; O14 on C13 equatorial                                                                  0.14
3          C1-C2-N4-C5 2°; C2-N4-C6-C7 -87°; C6-C7-C8-O9 -62°; C7-C8-O9-H30 -174°; N12-C13-O14-C15 -76°; N4 on C6 equatorial; C8 on C7 axial; O14 on C13 equatorial                                                                 0.23
4          C1-C2-N4-C5 4°; C2-N4-C6-C7 90°; C6-C7-C8-O9 176°; C7-C8-O9-H30 -177°; N12-C13-O14-C15 -83°; N4 on C6 equatorial; C8 on C7 axial; O14 on C13 equatorial                                                                  0.80
5          C1-C2-N4-C5 -1°; C2-N4-C6-C7 -86°; C6-C7-C8-O9 174°; C7-C8-O9-H30 -64°; N12-C13-O14-C15 -74°; N4 on C6 equatorial; C8 on C7 axial; O14 on C13 equatorial                                                                 2.17

CC(=O)N(C)[C@@H]1CCC[C@@]2(C)C[C@@H](CO)COCS[C@@H]12

conformer  shape                                                                                                                                                     energy above the lowest (kcal/mol)
1          C1-C2-N4-C5 -174°; C2-N4-C6-C7 -100°; C12-C13-C14-O15 177°; C13-C14-O15-H42 65°                                                                           0.00
2          C1-C2-N4-C5 15°; C2-N4-C6-C7 -163°; C12-C13-C14-O15 -70°; C13-C14-O15-H42 60°; N4 on C6 axial; C11 on C10 axial; C12 on C10 equatorial; S19 on C20 axial  0.26
3          C1-C2-N4-C5 3°; C2-N4-C6-C7 -106°; C12-C13-C14-O15 -67°; C13-C14-O15-H42 177°                                                                             0.30
4          C1-C2-N4-C5 -1°; C2-N4-C6-C7 66°; C12-C13-C14-O15 -176°; C13-C14-O15-H42 65°                                                                              0.61
5          C1-C2-N4-C5 -16°; C2-N4-C6-C7 66°; C12-C13-C14-O15 60°; C13-C14-O15-H42 -65°                                                                              1.16

CC(=O)N(C)[C@@H]1CCC[C@@]2(C)C[C@H](CO)COCS[C@@H]12

conformer  shape                                                                                                                                                               energy above the lowest (kcal/mol)
1          C1-C2-N4-C5 0°; C2-N4-C6-C7 -108°; C12-C13-C14-O15 49°; C13-C14-O15-H42 173°; N4 on C6 equatorial; C11 on C10 equatorial; C12 on C10 axial; S19 on C20 equatorial   0.00
2          C1-C2-N4-C5 1°; C2-N4-C6-C7 -112°; C12-C13-C14-O15 -58°; C13-C14-O15-H42 -43°; hydrogen bond O15-H···O17 2.02 Å                                                     1.12
3          C1-C2-N4-C5 -16°; C2-N4-C6-C7 68°; C12-C13-C14-O15 165°; C13-C14-O15-H42 -63°; N4 on C6 equatorial; C11 on C10 equatorial; C12 on C10 axial; S19 on C20 equatorial  2.12
4          C1-C2-N4-C5 -4°; C2-N4-C6-C7 -116°; C12-C13-C14-O15 172°; C13-C14-O15-H42 78°                                                                                       2.17
5          C1-C2-N4-C5 0°; C2-N4-C6-C7 -109°; C12-C13-C14-O15 170°; C13-C14-O15-H42 167°                                                                                       2.18